**Tautomeric equilibria, computed (gas phase, 298.15 K, ±2 kJ/mol)**

tautomer A: tautomer B, ΔH (A to B) (kJ/mol), ΔG (A to B) (kJ/mol), B at equilibrium (%)
CC(C)(C)c1cc(-c2ccccc2)[nH]c(=N)c1: CC(C)(C)c1cc(N)nc(-c2ccccc2)c1, -67, -66, >99
CC(C)(C)c1cc(CN)[nH]c(=O)c1: CC(C)(C)c1cc(O)nc(CN)c1, 3, 3, 23
CC(C)(C)c1cc(S)[nH]c(=O)c1: CC(C)(C)c1cc(O)nc(S)c1, -12, -11, 99
CC(C)(C)C1=CC(=O)NC(=S)C1: CC(C)(C)c1cc(O)nc(S)c1, -17, -16, >99
CC(C)(C)C1=CC(=O)N=C(S)C1: CC(C)(C)c1cc(O)nc(S)c1, -74, -72, >99
CC(C)(C)C1=CC(O)=NC(=S)C1: CC(C)(C)c1cc(O)nc(S)c1, -84, -85, >99
CC(C)(C)C1=CC(=S)CC(Br)=N1: CC(C)(C)c1cc(S)cc(Br)n1, -89, -88, >99
CC(C)(C)c1cc(=S)cc(Br)[nH]1: CC(C)(C)c1cc(S)cc(Br)n1, -39, -40, >99
C=C(C)C1=CC(=C(O)O)C=C(C=O)N1: CC(C)c1cc(C(=O)O)cc(C=O)n1, -171, -169, >99
CC(C)=C1C=C(C(=O)O)C=C(C=O)N1: CC(C)c1cc(C(=O)O)cc(C=O)n1, -67, -64, >99
C=C(C)C1=CC(C(=O)O)C=C(C=O)N1: CC(C)c1cc(C(=O)O)cc(C=O)n1, -111, -110, >99
C=C(C)C1=CC(C(=O)O)=CC(C=O)N1: CC(C)c1cc(C(=O)O)cc(C=O)n1, -137, -136, >99
C=C(C)C1=CC(C(=O)O)C=C(CN)N1: CC(C)c1cc(C(=O)O)cc(CN)n1, -118, -119, >99
CC(C)=C1C=C(C(=O)O)C=C(CN)N1: CC(C)c1cc(C(=O)O)cc(CN)n1, -76, -73, >99
C=C(C)C1=CC(=C(O)O)C=C(CN)N1: CC(C)c1cc(C(=O)O)cc(CN)n1, -185, -184, >99
CC(C)=C1C=C(CO)C=C(Cl)N1: CC(C)c1cc(CO)cc(Cl)n1, -98, -93, >99
CC(C)=C1C=C(Cl)C=C(C(=O)O)N1: CC(C)c1cc(Cl)cc(C(=O)O)n1, -90, -84, >99
CC(C)=C1C=C(N)C=C(F)N1: CC(C)c1cc(N)cc(F)n1, -123, -116, >99
CC(C)=C1C=C(N)CC(F)=N1: CC(C)c1cc(N)cc(F)n1, -95, -90, >99
CC(C)C1=NC(F)=CC(=N)C1: CC(C)c1cc(N)cc(F)n1, -119, -118, >99
CC(C)=C1CC(N)=CC(F)=N1: CC(C)c1cc(N)cc(F)n1, -100, -94, >99
CC(C)c1cc(Cl)[nH]c(=N)c1: CC(C)c1cc(N)nc(Cl)c1, -68, -67, >99
CC(C)c1cc(CO)[nH]c(=O)c1: CC(C)c1cc(O)nc(CO)c1, -5, -5, 86
CC(C)c1cc(S(C)(=O)=O)cc(C(=N)O)n1: CC(C)c1cc(S(C)(=O)=O)cc(C(N)=O)n1, -49, -51, >99
CC(C)=C1C=C(S(C)(=O)=O)C=C(C(N)=O)N1: CC(C)c1cc(S(C)(=O)=O)cc(C(N)=O)n1, -84, -80, >99
CC(C)=C1C=C(S(C)(=O)=O)C=C(C(=N)O)N1: CC(C)c1cc(S(C)(=O)=O)cc(C(N)=O)n1, -142, -138, >99